Computed reaction energies (isolated molecules, 298.15 K, from a machine-learned potential, ±0.9 kcal/mol)

reaction: type | ΔH (kcal/mol)
- C=CC([SiH3])OC(=O)Cc1ccc(Cl)cc1 + BrBr → O=C(Cc1ccc(Cl)cc1)OC([SiH3])C(Br)CBr: addition of bromine to the C=C bond | -29.4